Computed isomers (isolated molecules, 298.15 K)

C10H14F2N4O3 (±3 kJ/mol)

isomer: relative enthalpy (kJ/mol)
- N[C@@H](CC(=O)Nc1ccncc1OC(F)F)NCO: 0
- Cc1c(C(=O)O)cnnc1[C@@](CO)(CNN)C(F)F: 194

C8H12N2O (±0.9 kJ/mol)

- N#C[C@@]12CCC[C@]1(O)NCC2: 0
- N#C[C@@]12CCC[C@@]1(O)NCC2: 42